Calculated positions (Å), a relaxed molecule. Atoms in no particular order

atom x y z
H1 3.574 2.389 -0.772
O2 -1.485 0.775 1.196
H3 2.584 1.828 -2.141
C4 0.813 -0.684 0.557
C5 1.057 0.381 -0.486
C6 -3.090 -0.900 0.662
H7 0.958 -0.199 1.523
O8 2.328 0.868 -0.323
H9 1.583 -1.445 0.440
C10 -0.565 -1.315 0.499
C11 -1.693 -0.360 0.823
H12 -3.811 -0.172 1.017
H13 -0.627 -2.138 1.216
C14 2.590 2.044 -1.072
H15 0.310 1.174 -0.461
Cl16 0.853 -0.344 -2.162
H17 -3.199 -1.837 1.207
H18 -0.756 -1.759 -0.481
H19 1.846 2.812 -0.852
H20 -3.272 -1.117 -0.391

SMILES: CO[C@@H](Cl)CCC(C)=O